Computed conformers of OCCc1nccc2ccoc12 (isolated molecules, atoms numbered as in the SMILES, hydrogens last, from a machine-learned potential, ±0.1 kcal/mol)

conformer: shape | energy above the lowest (kcal/mol)
1: H13-O1-C2-C3 -60°; O1-C2-C3-C4 68°; C2-C3-C4-N5 -24°; hydrogen bond O1-H···N5 2.04 Å | 0.00
2: H13-O1-C2-C3 -169°; O1-C2-C3-C4 66°; C2-C3-C4-N5 67° | 3.24
3: H13-O1-C2-C3 66°; O1-C2-C3-C4 -179°; C2-C3-C4-N5 88° | 3.35
4: H13-O1-C2-C3 -64°; O1-C2-C3-C4 -179°; C2-C3-C4-N5 93° | 3.61